# Tautomers, computed (isolated molecules, 298.15 K, ±0.3 kcal/mol)

tautomer A,tautomer B,ΔH (A to B) (kcal/mol),ΔG (A to B) (kcal/mol)
OCC=CS,OCCC=S,1.0,1.0
SC=C1CCC1,S=CC1CCC1,0.9,1.4
SC=Cc1ccccc1,S=CCc1ccccc1,3.4,3.7
C=C(O)C=[N+](C)[O-],CC(=O)C=[N+](C)[O-],-4.1,-5.1
C=C(O)CC=[N+](C)[O-],CC(=O)CC=[N+](C)[O-],-7.9,-9.1
C=C(O)C=C[NH+](C)[O-],CC(=O)CC=[N+](C)[O-],-30.5,-32.3
CC(=O)C=C[NH+](C)[O-],CC(=O)CC=[N+](C)[O-],-27.9,-28.0
CC(O)=CC=[N+](C)[O-],CC(=O)CC=[N+](C)[O-],2.8,1.7
C[N+]([O-])=C=[N+]([O-])O,C[N+]([O-])=C[N+](=O)[O-],-40.1,-39.5
C=C(O)CC=[N+]=[N-],CC(=O)CC=[N+]=[N-],-11.5,-12.4
C=C(O)C=C[NH+]=[N-],CC(=O)CC=[N+]=[N-],-37.4,-38.8
CC(=O)C=C[NH+]=[N-],CC(=O)CC=[N+]=[N-],-28.3,-29.4
CC(O)=CC=[N+]=[N-],CC(=O)CC=[N+]=[N-],-5.6,-6.3
[N-]=[N+]=CC=C(O)O,[N-]=[N+]=CCC(=O)O,-21.2,-20.6
[N-]=[N+]=C=[N+]([O-])O,[N-]=[N+]=C[N+](=O)[O-],-22.2,-22.3
C=C(O)OC=[O+][O-],CC(=O)OC=[O+][O-],-13.6,-14.9